## Calculated bond lengths and angles (gas phase, atoms numbered as in the SMILES, hydrogens last)

### CC(C)(C)Oc1cn[nH]n1

| bond | length (Å) |
| --- | --- |
| C1-C2 | 1.520 |
| C2-C3 | 1.520 |
| C2-C4 | 1.518 |
| C2-O5 | 1.455 |
| O5-C6 | 1.336 |
| C6:C7 | 1.407 |
| C7:N8 | 1.329 |
| N8:N9 | 1.318 |
| N9:N10 | 1.335 |
| N10:C6 | 1.329 |

| angle | value (degrees) |
| --- | --- |
| C1-C2-C3 | 112.2 |
| C1-C2-C4 | 110.4 |
| C1-C2-O5 | 110.4 |
| C3-C2-C4 | 110.4 |
| C3-C2-O5 | 110.5 |
| C4-C2-O5 | 102.6 |
| C2-O5-C6 | 121.3 |
| O5-C6-C7 | 123.8 |
| O5-C6-N10 | 127.0 |
| C7-C6-N10 | 109.1 |
| C6-C7-N8 | 108.2 |
| C7-N8-N9 | 103.5 |
| N8-N9-N10 | 116.6 |
| N9-N10-C6 | 102.5 |

### CC(C)(C)Oc1coc2c1CNCO2

| bond | length (Å) |
| --- | --- |
| C1-C2 | 1.520 |
| C2-C3 | 1.516 |
| C2-C4 | 1.519 |
| C2-O5 | 1.453 |
| O5-C6 | 1.361 |
| C6:C7 | 1.358 |
| C7:O8 | 1.381 |
| O8:C9 | 1.340 |
| C9:C10 | 1.354 |
| C10-C11 | 1.496 |
| C11-N12 | 1.470 |
| N12-C13 | 1.424 |
| C13-O14 | 1.461 |
| C10:C6 | 1.442 |
| O14-C9 | 1.335 |

| angle | value (degrees) |
| --- | --- |
| C1-C2-C3 | 110.9 |
| C1-C2-C4 | 111.0 |
| C1-C2-O5 | 110.5 |
| C3-C2-C4 | 110.9 |
| C3-C2-O5 | 103.4 |
| C4-C2-O5 | 109.9 |
| C2-O5-C6 | 117.4 |
| O5-C6-C7 | 126.7 |
| O5-C6-C10 | 126.2 |
| C7-C6-C10 | 106.9 |
| C6-C7-O8 | 110.0 |
| C7-O8-C9 | 105.6 |
| O8-C9-C10 | 113.4 |
| O8-C9-O14 | 117.5 |

### CC(C)(C)Oc1nncs1

| bond | length (Å) |
| --- | --- |
| C1-C2 | 1.518 |
| C2-C3 | 1.516 |
| C2-C4 | 1.518 |
| C2-O5 | 1.471 |
| O5-C6 | 1.323 |
| C6:N7 | 1.298 |
| N7:N8 | 1.376 |
| N8:C9 | 1.294 |
| C9:S10 | 1.724 |
| S10:C6 | 1.739 |

| angle | value (degrees) |
| --- | --- |
| C1-C2-C3 | 110.9 |
| C1-C2-C4 | 112.6 |
| C1-C2-O5 | 109.9 |
| C3-C2-C4 | 110.9 |
| C3-C2-O5 | 102.1 |
| C4-C2-O5 | 109.9 |
| C2-O5-C6 | 120.9 |
| O5-C6-N7 | 128.3 |
| O5-C6-S10 | 117.0 |
| N7-C6-S10 | 114.7 |
| C6-N7-N8 | 111.9 |
| N7-N8-C9 | 112.6 |
| N8-C9-S10 | 115.0 |
| C9-S10-C6 | 85.8 |